**Conformers, computed (isolated molecules, atoms numbered as in the SMILES, hydrogens last, from a machine-learned potential, ±0.4 kJ/mol)**

CCOc1ccc([N+](=O)[O-])c(Cl)c1:

conformer: shape | ΔE (kJ/mol)
- 1: C1-C2-O3-C4 -179°; C2-O3-C4-C5 -178°; C6-C7-N8-O9 35° | 0.0
- 2: C1-C2-O3-C4 79°; C2-O3-C4-C5 -176°; C6-C7-N8-O9 -144° | 4.6

CN[C@H]1N[C@H]2CCCC[C@H]2[C@H]1CC(=O)c1cnncn1:

- 1: C1-N2-C3-N4 71°; C10-C11-C12-C13 173°; C11-C12-C13-O14 45°; C12-C13-C15-C16 170°; N4 on C5 axial; C11 on C10 equatorial | 0.0
- 2: C1-N2-C3-N4 65°; C10-C11-C12-C13 -68°; C11-C12-C13-O14 -8°; C12-C13-C15-C16 174°; N4 on C5 axial; C11 on C10 equatorial | 10.0
- 3: C1-N2-C3-N4 62°; C10-C11-C12-C13 -172°; C11-C12-C13-O14 -97°; C12-C13-C15-C16 -175°; N4 on C5 axial; C11 on C10 equatorial; hydrogen bond N2-H···O14 2.26 Å | 12.7
- 4: C1-N2-C3-N4 62°; C10-C11-C12-C13 -65°; C11-C12-C13-O14 -8°; C12-C13-C15-C16 179°; N4 on C5 axial; C11 on C10 equatorial | 15.9
- 5: C1-N2-C3-N4 62°; C10-C11-C12-C13 -64°; C11-C12-C13-O14 -11°; C12-C13-C15-C16 -178°; N4 on C5 axial; C11 on C10 equatorial | 15.9

CN[C@H]1N[C@H]2CCCC[C@@H]2[C@@H]1CC(=O)c1cnncn1:

- 1: C1-N2-C3-N4 64°; C10-C11-C12-C13 178°; C11-C12-C13-O14 99°; C12-C13-C15-C16 178°; N4 on C5 equatorial; C11 on C10 equatorial | 0.0
- 2: C1-N2-C3-N4 58°; C10-C11-C12-C13 78°; C11-C12-C13-O14 12°; C12-C13-C15-C16 -176°; N4 on C5 equatorial; C11 on C10 equatorial | 1.3
- 3: C1-N2-C3-N4 165°; C10-C11-C12-C13 174°; C11-C12-C13-O14 -8°; C12-C13-C15-C16 -179°; N4 on C5 equatorial; C11 on C10 equatorial | 4.0
- 4: C1-N2-C3-N4 -50°; C10-C11-C12-C13 -59°; C11-C12-C13-O14 -47°; C12-C13-C15-C16 -179°; N4 on C5 equatorial; C11 on C10 equatorial | 7.1
- 5: C1-N2-C3-N4 -179°; C10-C11-C12-C13 -65°; C11-C12-C13-O14 2°; C12-C13-C15-C16 -178°; N4 on C5 equatorial; C11 on C10 equatorial | 7.5